# Computed bond dissociation enthalpies of Cc1ccc([N+](=O)[O-])nc1 (isolated molecules, 298.15 K, machine-learned potential, ±2 kJ/mol)

bond: radicals formed, bond dissociation enthalpy (kJ/mol)
C-N: Cc1cc[c]nc1 + O=[N+][O-], 280
C-H: [CH2]c1ccc([N+](=O)[O-])nc1 + hydrogen atom ([H]), 376
C-C: methyl radical ([CH3]) + O=[N+]([O-])c1cc[c]cn1, 442
C-H: Cc1[c]nc([N+](=O)[O-])cc1 + hydrogen atom ([H]), 453
C-H: Cc1[c]cc([N+](=O)[O-])nc1 + hydrogen atom ([H]), 472
C-H: Cc1c[c]c([N+](=O)[O-])nc1 + hydrogen atom ([H]), 481